**Vibrations (calculated, gas phase, harmonic)**

C[C@H](C(=O)NCC#N)c1ccccc1, C11H12N2O

Vibrational wavenumbers, cm⁻¹: 18, 27, 39, 47, 99, 173, 203, 221, 250, 287, 300, 337, 368, 409, 424, 500, 546, 558, 609, 625, 660, 714, 746, 779, 810, 857, 863, 914, 933, 991, 1000, 1010, 1020, 1042, 1050, 1073, 1098, 1107, 1149, 1175, 1202, 1218, 1243, 1288, 1303, 1343, 1343, 1371, 1386, 1416, 1463, 1488, 1496, 1500, 1533, 1541, 1632, 1652, 1762, 2294, 3037, 3053, 3092, 3133, 3144, 3147, 3166, 3170, 3188, 3199, 3210, 3612
Zero-point energy: 554 kJ/mol
Entropy at 298.15 K (vibrations below 60 cm^-1 counted as 60): 483.4 J/(mol K)
Rotational constants (GHz): 0.941, 0.534, 0.408

CC(C)(C)[C@H](CC(F)(F)F)C(=O)NCCO, C10H18F3NO2

Vibrational wavenumbers, cm⁻¹: 28, 37, 45, 60, 77, 108, 120, 161, 174, 195, 228, 234, 264, 277, 287, 301, 319, 345, 374, 392, 403, 416, 426, 472, 497, 526, 542, 592, 632, 656, 709, 739, 807, 826, 858, 892, 931, 953, 955, 966, 986, 1004, 1042, 1056, 1073, 1096, 1121, 1131, 1149, 1184, 1218, 1250, 1259, 1267, 1271, 1291, 1309, 1315, 1340, 1380, 1396, 1404, 1407, 1410, 1422, 1435, 1478, 1479, 1485, 1487, 1494, 1496, 1509, 1513, 1519, 1526, 1571, 1719, 3002, 3025, 3030, 3036, 3039, 3051, 3087, 3088, 3100, 3105, 3107, 3111, 3113, 3114, 3137, 3147, 3663, 3682
Zero-point energy: 747 kJ/mol
Entropy at 298.15 K (vibrations below 60 cm^-1 counted as 60): 561.9 J/(mol K)
Rotational constants (GHz): 0.547, 0.434, 0.294

CC(C)(C)CNC(=O)[C@H](C=O)CC=O, C10H17NO3

Vibrational wavenumbers, cm⁻¹: 24, 44, 59, 71, 79, 115, 152, 192, 210, 219, 236, 242, 265, 270, 288, 298, 317, 352, 377, 406, 434, 555, 587, 621, 667, 716, 732, 758, 789, 830, 899, 929, 950, 952, 955, 961, 977, 1035, 1056, 1066, 1089, 1115, 1138, 1211, 1242, 1248, 1256, 1275, 1296, 1340, 1362, 1386, 1396, 1404, 1405, 1415, 1426, 1433, 1453, 1480, 1485, 1490, 1495, 1511, 1516, 1526, 1584, 1732, 1766, 1781, 2960, 2993, 3023, 3025, 3029, 3030, 3035, 3042, 3070, 3098, 3100, 3102, 3104, 3108, 3114, 3117, 3599
Zero-point energy: 691 kJ/mol
Entropy at 298.15 K (vibrations below 60 cm^-1 counted as 60): 531.2 J/(mol K)
Rotational constants (GHz): 1.160, 0.412, 0.345

CC(C)(C)CNC(=O)[C@H](CC(C)(C)C)C(F)(F)F, C13H24F3NO

Vibrational wavenumbers, cm⁻¹: 20, 37, 39, 50, 62, 72, 93, 122, 153, 201, 220, 224, 236, 247, 258, 274, 275, 282, 292, 302, 307, 340, 344, 361, 371, 380, 404, 414, 424, 457, 469, 503, 540, 562, 606, 644, 702, 754, 766, 778, 849, 902, 922, 941, 943, 951, 955, 955, 957, 962, 962, 989, 1040, 1051, 1070, 1076, 1091, 1118, 1148, 1185, 1207, 1234, 1245, 1252, 1258, 1290, 1296, 1305, 1324, 1341, 1344, 1384, 1396, 1401, 1403, 1405, 1406, 1407, 1433, 1434, 1478, 1482, 1485, 1487, 1491, 1492, 1494, 1495, 1513, 1515, 1516, 1516, 1525, 1526, 1565, 1758, 3021, 3024, 3025, 3025, 3029, 3034, 3042, 3051, 3072, 3094, 3095, 3099, 3100, 3101, 3103, 3103, 3106, 3107, 3108, 3111, 3116, 3116, 3121, 3647
Zero-point energy: 952 kJ/mol
Entropy at 298.15 K (vibrations below 60 cm^-1 counted as 60): 619.5 J/(mol K)
Rotational constants (GHz): 0.618, 0.251, 0.208

CC(C)[C@H](CF)C(=O)NCc1ccccc1, C13H18FNO

Vibrational wavenumbers, cm⁻¹: 14, 34, 39, 57, 72, 99, 142, 159, 181, 203, 236, 248, 278, 305, 337, 355, 378, 411, 422, 429, 467, 491, 520, 613, 628, 690, 714, 753, 769, 832, 847, 866, 879, 934, 939, 961, 977, 993, 1000, 1010, 1018, 1042, 1046, 1051, 1083, 1106, 1112, 1157, 1173, 1184, 1199, 1200, 1224, 1241, 1267, 1273, 1296, 1337, 1356, 1367, 1373, 1385, 1406, 1412, 1420, 1426, 1480, 1490, 1492, 1504, 1510, 1515, 1522, 1532, 1558, 1633, 1654, 1736, 3022, 3024, 3030, 3052, 3072, 3073, 3098, 3106, 3117, 3119, 3132, 3140, 3164, 3180, 3188, 3196, 3207, 3655
Zero-point energy: 763 kJ/mol
Entropy at 298.15 K (vibrations below 60 cm^-1 counted as 60): 540.9 J/(mol K)
Rotational constants (GHz): 0.939, 0.287, 0.248

CC(C)C[C@H](C(=O)NCC(N)=O)C(C)C, C11H22N2O2

Vibrational wavenumbers, cm⁻¹: 24, 40, 51, 54, 66, 92, 123, 135, 167, 194, 224, 226, 243, 246, 277, 288, 302, 312, 345, 393, 402, 409, 427, 435, 452, 484, 517, 552, 671, 699, 743, 781, 832, 846, 878, 899, 926, 931, 934, 961, 976, 979, 983, 1027, 1054, 1095, 1110, 1145, 1156, 1159, 1188, 1203, 1207, 1232, 1261, 1283, 1295, 1341, 1355, 1358, 1368, 1376, 1396, 1401, 1408, 1409, 1414, 1422, 1424, 1470, 1480, 1491, 1493, 1500, 1503, 1510, 1511, 1515, 1521, 1557, 1627, 1714, 1768, 3013, 3020, 3024, 3024, 3027, 3028, 3033, 3048, 3074, 3081, 3096, 3097, 3101, 3103, 3109, 3112, 3116, 3126, 3157, 3523, 3659, 3705
Zero-point energy: 865 kJ/mol
Entropy at 298.15 K (vibrations below 60 cm^-1 counted as 60): 569.4 J/(mol K)
Rotational constants (GHz): 0.703, 0.415, 0.306